## Geometry and vibrations of COCC/C(=N/O)c1ccc(N)cc1, C10H14N2O2 (computed, isolated molecules, Å, at the energy minimum)

28
COCC/C(=N/O)c1ccc(N)cc1 C10H14N2O2
C 2.715 2.285 0.595
O 1.312 2.381 0.668
C 0.789 1.548 1.676
C -0.724 1.624 1.618
C -1.261 1.166 0.291
N -1.996 2.015 -0.325
O -2.483 1.517 -1.547
C -0.898 -0.183 -0.196
C -0.344 -0.376 -1.463
C 0.039 -1.638 -1.886
C -0.136 -2.751 -1.060
N 0.295 -4.014 -1.470
C -0.686 -2.564 0.209
C -1.050 -1.294 0.634
H 3.027 1.266 0.346
H 3.047 2.964 -0.185
H 3.181 2.572 1.543
H 1.145 1.874 2.661
H 1.125 0.516 1.520
H -1.128 0.998 2.418
H -1.056 2.647 1.789
H -3.025 2.248 -1.850
H -0.212 0.473 -2.117
H 0.476 -1.768 -2.868
H -0.180 -4.779 -1.021
H 0.325 -4.136 -2.468
H -0.823 -3.414 0.864
H -1.474 -1.174 1.622

Harmonic vibrations (cm^-1): 27, 34, 66, 81, 95, 161, 181, 216, 236, 273, 289, 318, 340, 365, 395, 410, 413, 455, 511, 538, 601, 620, 649, 666, 690, 754, 828, 836, 849, 854, 951, 955, 975, 987, 1034, 1034, 1079, 1096, 1122, 1146, 1174, 1187, 1201, 1209, 1255, 1286, 1306, 1308, 1331, 1357, 1361, 1402, 1423, 1465, 1469, 1481, 1500, 1511, 1528, 1558, 1627, 1656, 1674, 1697, 2981, 2992, 3017, 3042, 3047, 3117, 3140, 3170, 3173, 3187, 3215, 3566, 3668, 3843
Zero-point energy: 146.2 kcal/mol
Entropy at 298.15 K (vibrations below 60 cm^-1 counted as 60): 496.6 J/(mol K)
Rotational constants (GHz): 0.916, 0.451, 0.377